Heats of reaction, calculated (gas phase, 298.15 K, from a machine-learned potential, ±0.6 kcal/mol)

reaction: type; ΔH (kcal/mol); ΔG (kcal/mol)
C=CCCOC=O + OO = C=CCCOC(=O)O + O: oxidation of the C(=O)-H group with hydrogen peroxide; -81.4; -80.1
C=CCCOC=O + Cl = CC(Cl)CCOC=O: addition of hydrogen chloride to the C=C bond; -18.4; -7.4
C=CCCOC=O + C=CC=C = O=COCCC1CC=CCC1: Diels-Alder reaction with 1,3-butadiene; -39.8; -24.8
C=CCCOC=O + BrBr = O=COCCC(Br)CBr: addition of bromine to the C=C bond; -29.1; -17.8
CNC1CCCOC1 + ClCl = CNC1COCC(Cl)C1 + Cl: chlorination of a saturated carbon; -31.0; -30.4
CNC1CCCOC1 + ClCl = CNC1COCCC1Cl + Cl: chlorination of a saturated carbon; -32.1; -31.2
CCC(N)C(=O)NCC#N + O = CCC(N)C(=O)NCC(N)=O: addition of water to the C≡N bond; -23.0; -11.0
CCC(N)C(=O)NCC#N + O = CCC(N)C(=O)O + N#CCN: hydrolysis of the C(=O)-N bond; 5.9; 4.0
CCC(N)C(=O)NCC#N + C = CC(=O)NCC#N + CCCN: exchange of groups with methane; 7.8; 4.3
CCC(N)C(=O)NCC#N + ClCl = CC(Cl)C(N)C(=O)NCC#N + Cl: chlorination of a saturated carbon; -31.8; -30.8
CCCOC(=O)C(N)N + C = CCC + COC(=O)C(N)N: exchange of groups with methane; 5.4; 3.6
CCCOC(=O)C(N)N + ClCl = CC(Cl)COC(=O)C(N)N + Cl: chlorination of a saturated carbon; -30.6; -29.8
CCCOC(=O)C(N)N + C = CC(N)N + CCCOC=O: exchange of groups with methane; 7.2; 5.1
CCCOC(=O)C(N)N + O = CCCO + NC(N)C(=O)O: hydrolysis of the C(=O)-O bond; 3.7; 2.6